Conformers (computed, gas phase, atoms numbered as in the SMILES, hydrogens last, ±0.4 kJ/mol)

CC(C)COC(=O)CCl

{"conformer": "1", "shape": "C1-C2-C4-O5 179°; C2-C4-O5-C6 -82°; C4-O5-C6-O7 -5°; O5-C6-C8-Cl9 -72°", "delta_e_kj_per_mol": 0.0}
{"conformer": "2", "shape": "C1-C2-C4-O5 -178°; C2-C4-O5-C6 84°; C4-O5-C6-O7 1°; O5-C6-C8-Cl9 180°", "delta_e_kj_per_mol": 1.1}
{"conformer": "3", "shape": "C1-C2-C4-O5 175°; C2-C4-O5-C6 176°; C4-O5-C6-O7 3°; O5-C6-C8-Cl9 66°", "delta_e_kj_per_mol": 1.1}
{"conformer": "4", "shape": "C1-C2-C4-O5 -175°; C2-C4-O5-C6 -179°; C4-O5-C6-O7 0°; O5-C6-C8-Cl9 -180°", "delta_e_kj_per_mol": 1.4}
{"conformer": "5", "shape": "C1-C2-C4-O5 -59°; C2-C4-O5-C6 -85°; C4-O5-C6-O7 2°; O5-C6-C8-Cl9 66°", "delta_e_kj_per_mol": 2.3}

CC(C)COC(=O)COP(=O)(O)O

{"conformer": "1", "shape": "C1-C2-C4-O5 63°; C2-C4-O5-C6 -101°; C4-O5-C6-O7 -5°; O5-C6-C8-O9 179°; C6-C8-O9-P10 67°; hydrogen bond O13-H···O7 1.93 Å", "delta_e_kj_per_mol": 0.0}
{"conformer": "2", "shape": "C1-C2-C4-O5 62°; C2-C4-O5-C6 -177°; C4-O5-C6-O7 2°; O5-C6-C8-O9 -169°; C6-C8-O9-P10 -74°; hydrogen bond O13-H···O7 1.90 Å", "delta_e_kj_per_mol": 0.3}
{"conformer": "3", "shape": "C1-C2-C4-O5 -62°; C2-C4-O5-C6 178°; C4-O5-C6-O7 2°; O5-C6-C8-O9 -170°; C6-C8-O9-P10 -74°; hydrogen bond O12-H···O7 1.90 Å", "delta_e_kj_per_mol": 1.5}
{"conformer": "4", "shape": "C1-C2-C4-O5 180°; C2-C4-O5-C6 -80°; C4-O5-C6-O7 -3°; O5-C6-C8-O9 175°; C6-C8-O9-P10 71°; hydrogen bond O12-H···O7 1.91 Å", "delta_e_kj_per_mol": 2.4}
{"conformer": "5", "shape": "C1-C2-C4-O5 -59°; C2-C4-O5-C6 -85°; C4-O5-C6-O7 1°; O5-C6-C8-O9 -170°; C6-C8-O9-P10 -75°; hydrogen bond O13-H···O7 1.90 Å", "delta_e_kj_per_mol": 3.5}

CC(C)COC(=O)CO[N+](=O)[O-]

{"conformer": "1", "shape": "C1-C2-C4-O5 -61°; C2-C4-O5-C6 -86°; C4-O5-C6-O7 -4°; O5-C6-C8-O9 -15°; C6-C8-O9-N10 -66°", "delta_e_kj_per_mol": 0.0}
{"conformer": "2", "shape": "C1-C2-C4-O5 62°; C2-C4-O5-C6 -177°; C4-O5-C6-O7 -3°; O5-C6-C8-O9 -11°; C6-C8-O9-N10 -67°", "delta_e_kj_per_mol": 0.2}
{"conformer": "3", "shape": "C1-C2-C4-O5 -59°; C2-C4-O5-C6 -84°; C4-O5-C6-O7 -1°; O5-C6-C8-O9 175°; C6-C8-O9-N10 -70°", "delta_e_kj_per_mol": 1.2}
{"conformer": "4", "shape": "C1-C2-C4-O5 175°; C2-C4-O5-C6 179°; C4-O5-C6-O7 -2°; O5-C6-C8-O9 -10°; C6-C8-O9-N10 -68°", "delta_e_kj_per_mol": 1.2}
{"conformer": "5", "shape": "C1-C2-C4-O5 -62°; C2-C4-O5-C6 177°; C4-O5-C6-O7 0°; O5-C6-C8-O9 175°; C6-C8-O9-N10 -70°", "delta_e_kj_per_mol": 1.3}

CC(C)COC(=O)COc1ccccc1

{"conformer": "1", "shape": "C1-C2-C4-O5 176°; C2-C4-O5-C6 -87°; C4-O5-C6-O7 -6°; O5-C6-C8-O9 -29°; C6-C8-O9-C10 -63°", "delta_e_kj_per_mol": 0.0}
{"conformer": "2", "shape": "C1-C2-C4-O5 64°; C2-C4-O5-C6 -164°; C4-O5-C6-O7 -4°; O5-C6-C8-O9 -15°; C6-C8-O9-C10 -66°", "delta_e_kj_per_mol": 1.7}
{"conformer": "3", "shape": "C1-C2-C4-O5 -63°; C2-C4-O5-C6 -178°; C4-O5-C6-O7 -4°; O5-C6-C8-O9 -24°; C6-C8-O9-C10 -67°", "delta_e_kj_per_mol": 4.6}
{"conformer": "4", "shape": "C1-C2-C4-O5 -172°; C2-C4-O5-C6 -110°; C4-O5-C6-O7 1°; O5-C6-C8-O9 -26°; C6-C8-O9-C10 -70°", "delta_e_kj_per_mol": 5.6}
{"conformer": "5", "shape": "C1-C2-C4-O5 -62°; C2-C4-O5-C6 -178°; C4-O5-C6-O7 -1°; O5-C6-C8-O9 173°; C6-C8-O9-C10 -74°", "delta_e_kj_per_mol": 7.5}